Conformers (computed, gas phase, atoms numbered as in the SMILES, hydrogens last, ±0.1 kcal/mol)

C=C[C@H](Cl)O/C=C/CCl

conformer: shape | energy above the lowest (kcal/mol)
1: C1-C2-C3-Cl4 -112°; C2-C3-O5-C6 -164°; C3-O5-C6-C7 -7°; C6-C7-C8-Cl9 -114° | 0.00
2: C1-C2-C3-Cl4 -111°; C2-C3-O5-C6 -165°; C3-O5-C6-C7 -5°; C6-C7-C8-Cl9 114° | 0.41
3: C1-C2-C3-Cl4 -5°; C2-C3-O5-C6 -160°; C3-O5-C6-C7 -7°; C6-C7-C8-Cl9 -112° | 0.98
4: C1-C2-C3-Cl4 -113°; C2-C3-O5-C6 -172°; C3-O5-C6-C7 165°; C6-C7-C8-Cl9 -115° | 1.07
5: C1-C2-C3-Cl4 123°; C2-C3-O5-C6 -171°; C3-O5-C6-C7 164°; C6-C7-C8-Cl9 -114° | 1.12

C=C[C@H](Cl)O/C=C/c1ccc(Cl)cc1

1: C1-C2-C3-Cl4 -113°; C2-C3-O5-C6 -163°; C3-O5-C6-C7 -8°; C6-C7-C8-C9 156° | 0.00
2: C1-C2-C3-Cl4 -113°; C2-C3-O5-C6 -172°; C3-O5-C6-C7 160°; C6-C7-C8-C9 -24° | 0.49
3: C1-C2-C3-Cl4 -113°; C2-C3-O5-C6 -171°; C3-O5-C6-C7 -176°; C6-C7-C8-C9 9° | 0.53
4: C1-C2-C3-Cl4 122°; C2-C3-O5-C6 -171°; C3-O5-C6-C7 158°; C6-C7-C8-C9 -23° | 0.56
5: C1-C2-C3-Cl4 -11°; C2-C3-O5-C6 -160°; C3-O5-C6-C7 -8°; C6-C7-C8-C9 153° | 1.00

C=C[C@H](Cl)O/C=C/c1ccc([N+](=O)[O-])cc1

1: C1-C2-C3-Cl4 -113°; C2-C3-O5-C6 -164°; C3-O5-C6-C7 -7°; C6-C7-C8-C9 -22°; C10-C11-N12-O13 -179° | 0.00
2: C1-C2-C3-Cl4 -113°; C2-C3-O5-C6 -171°; C3-O5-C6-C7 172°; C6-C7-C8-C9 160°; C10-C11-N12-O13 180° | 0.40
3: C1-C2-C3-Cl4 -113°; C2-C3-O5-C6 -170°; C3-O5-C6-C7 -175°; C6-C7-C8-C9 7°; C10-C11-N12-O13 -180° | 0.47
4: C1-C2-C3-Cl4 -113°; C2-C3-O5-C6 -173°; C3-O5-C6-C7 164°; C6-C7-C8-C9 156°; C10-C11-N12-O13 0° | 0.50
5: C1-C2-C3-Cl4 123°; C2-C3-O5-C6 -170°; C3-O5-C6-C7 178°; C6-C7-C8-C9 -18°; C10-C11-N12-O13 1° | 0.50

C=C[C@H](Cl)O/C=C\c1ccc([N+](=O)[O-])cc1

1: C1-C2-C3-Cl4 -115°; C2-C3-O5-C6 -171°; C3-O5-C6-C7 178°; C6-C7-C8-C9 178°; C10-C11-N12-O13 -1° | 0.00
2: C1-C2-C3-Cl4 -114°; C2-C3-O5-C6 -170°; C3-O5-C6-C7 -176°; C6-C7-C8-C9 -5°; C10-C11-N12-O13 179° | 0.01
3: C1-C2-C3-Cl4 127°; C2-C3-O5-C6 -167°; C3-O5-C6-C7 -179°; C6-C7-C8-C9 12°; C10-C11-N12-O13 179° | 0.03
4: C1-C2-C3-Cl4 -7°; C2-C3-O5-C6 -165°; C3-O5-C6-C7 -175°; C6-C7-C8-C9 3°; C10-C11-N12-O13 -1° | 0.70

C=C[C@H](F)O/C=C/C#N

1: C1-C2-C3-F4 -115°; C2-C3-O5-C6 -170°; C3-O5-C6-C7 -10° | 0.00
2: C1-C2-C3-F4 -116°; C2-C3-O5-C6 -171°; C3-O5-C6-C7 -177° | 0.30
3: C1-C2-C3-F4 -6°; C2-C3-O5-C6 58°; C3-O5-C6-C7 -179° | 0.59
4: C1-C2-C3-F4 129°; C2-C3-O5-C6 -169°; C3-O5-C6-C7 -175° | 0.78
5: C1-C2-C3-F4 -122°; C2-C3-O5-C6 63°; C3-O5-C6-C7 -167° | 1.45

C=C[C@H](F)O/C=C/C(=O)O

1: C1-C2-C3-F4 -116°; C2-C3-O5-C6 -169°; C3-O5-C6-C7 -8°; C6-C7-C8-O9 -1°; C7-C8-O10-H17 -180° | 0.00
2: C1-C2-C3-F4 -116°; C2-C3-O5-C6 -168°; C3-O5-C6-C7 -177°; C6-C7-C8-O9 1°; C7-C8-O10-H17 180° | 0.38
3: C1-C2-C3-F4 -117°; C2-C3-O5-C6 -170°; C3-O5-C6-C7 -178°; C6-C7-C8-O9 -180°; C7-C8-O10-H17 -180° | 0.75
4: C1-C2-C3-F4 130°; C2-C3-O5-C6 -167°; C3-O5-C6-C7 -175°; C6-C7-C8-O9 1°; C7-C8-O10-H17 180° | 0.79
5: C1-C2-C3-F4 -6°; C2-C3-O5-C6 57°; C3-O5-C6-C7 -179°; C6-C7-C8-O9 0°; C7-C8-O10-H17 180° | 0.87